**Reaction energies, calculated (gas phase, 298.15 K, machine-learned potential, ±0.03 eV)**

reaction	type	reaction enthalpy (eV)
C=CC(CC(C=C)P(C)C)c1ccco1 + 1,3-butadiene (C=CC=C) = C=CC(CC(C1CC=CCC1)P(C)C)c1ccco1	Diels-Alder reaction with 1,3-butadiene	-1.489
C=CCC(O)(CC(N)=O)OC = C=CC=C(CC(N)=O)OC + water (O)	loss of water	0.622